## Calculated conformers (isolated molecules, atoms numbered as in the SMILES, hydrogens last, machine-learned potential, ±0.1 kcal/mol)

### CP(C)C(=O)CCC(=O)[C@H]1CO1

conformer: shape | energy above the lowest (kcal/mol)
- 1: C1-P2-C4-O5 22°; P2-C4-C6-C7 164°; C4-C6-C7-C8 -62°; C6-C7-C8-O9 -23°; C7-C8-C10-C11 -55° | 0.00
- 2: C1-P2-C4-O5 -24°; P2-C4-C6-C7 -158°; C4-C6-C7-C8 66°; C6-C7-C8-O9 -1°; C7-C8-C10-C11 -57° | 1.46
- 3: C1-P2-C4-O5 -28°; P2-C4-C6-C7 171°; C4-C6-C7-C8 64°; C6-C7-C8-O9 40°; C7-C8-C10-C11 -141° | 4.21

### CP(C)C(=O)CCC(=O)F

- 1: C1-P2-C4-O5 -21°; P2-C4-C6-C7 -159°; C4-C6-C7-C8 67°; C6-C7-C8-O9 3° | 0.00
- 2: C1-P2-C4-O5 133°; P2-C4-C6-C7 -165°; C4-C6-C7-C8 69°; C6-C7-C8-O9 10° | 0.89
- 3: C1-P2-C4-O5 32°; P2-C4-C6-C7 -165°; C4-C6-C7-C8 -175°; C6-C7-C8-O9 2° | 1.11

### CP(C)C(=O)CCC(=O)Oc1ccccc1

- 1: C1-P2-C4-O5 -126°; P2-C4-C6-C7 -160°; C4-C6-C7-C8 63°; C6-C7-C8-O9 8°; C7-C8-O10-C11 178° | 0.00
- 2: C1-P2-C4-O5 123°; P2-C4-C6-C7 160°; C4-C6-C7-C8 -64°; C6-C7-C8-O9 -8°; C7-C8-O10-C11 -178° | 0.00
- 3: C1-P2-C4-O5 125°; P2-C4-C6-C7 160°; C4-C6-C7-C8 -63°; C6-C7-C8-O9 -10°; C7-C8-O10-C11 -178° | 0.01
- 4: C1-P2-C4-O5 -130°; P2-C4-C6-C7 -180°; C4-C6-C7-C8 63°; C6-C7-C8-O9 26°; C7-C8-O10-C11 176° | 0.20
- 5: C1-P2-C4-O5 -116°; P2-C4-C6-C7 -163°; C4-C6-C7-C8 52°; C6-C7-C8-O9 -154°; C7-C8-O10-C11 -169° | 0.95

### CP(C)C(=O)CCC(=O)[N+](=O)[O-]

- 1: C1-P2-C4-O5 -135°; P2-C4-C6-C7 166°; C4-C6-C7-C8 61°; C6-C7-C8-O9 46°; C7-C8-N10-O11 -19° | 0.00
- 2: C1-P2-C4-O5 23°; P2-C4-C6-C7 176°; C4-C6-C7-C8 -66°; C6-C7-C8-O9 -13°; C7-C8-N10-O11 9° | 0.01
- 3: C1-P2-C4-O5 22°; P2-C4-C6-C7 171°; C4-C6-C7-C8 -65°; C6-C7-C8-O9 -12°; C7-C8-N10-O11 10° | 0.03
- 4: C1-P2-C4-O5 27°; P2-C4-C6-C7 -178°; C4-C6-C7-C8 62°; C6-C7-C8-O9 33°; C7-C8-N10-O11 -16° | 0.59
- 5: C1-P2-C4-O5 130°; P2-C4-C6-C7 178°; C4-C6-C7-C8 60°; C6-C7-C8-O9 44°; C7-C8-N10-O11 165° | 0.60